Relaxed molecules: calculated positions (bohr); atoms in the order of the SMILES, hydrogens last

N[C@H]1C=C(C2CC2)C1

Bonds of each atom but hydrogen, with their lengths:
N1: C2 2.738, H9 1.912, H10 1.915
C2: N1 2.738, C3 2.855, C8 2.971, H11 2.062
C3: C2 2.855, C4 2.540, H12 2.044
C4: C3 2.540, C5 2.773, C8 2.867
C5: C4 2.773, C6 2.863, C7 2.837, H13 2.044
C6: C5 2.863, C7 2.833, H14 2.040, H15 2.040
C7: C5 2.837, C6 2.833, H16 2.039, H17 2.039
C8: C2 2.971, C4 2.867, H18 2.063, H19 2.060

atom x y z
N1 -0.534 -5.935 0.626
C2 -0.936 -3.356 1.452
C3 1.243 -1.571 0.985
C4 -0.141 0.074 -0.367
C5 0.330 2.575 -1.469
C6 0.474 4.832 0.286
C7 2.812 3.861 -0.986
C8 -2.547 -1.476 -0.191
H9 -2.141 -6.959 0.778
H10 -0.011 -5.956 -1.216
H11 -1.569 -3.402 3.414
H12 3.194 -1.621 1.591
H13 -0.558 2.925 -3.276
H14 -0.318 6.594 -0.369
H15 0.251 4.455 2.278
H16 3.614 4.976 -2.493
H17 4.165 2.855 0.161
H18 -4.137 -0.567 0.759
H19 -3.192 -2.302 -1.965

c1coc(-c2ccc(C3CCC3)[nH]2)c1

Bonds of each atom but hydrogen, with their lengths:
C1: C2 2.558, C14 2.705, H15 2.030
C2: C1 2.558, O3 2.577, H16 2.029
O3: C2 2.577, C4 2.582
C4: O3 2.582, C5 2.720, C14 2.573
C5: C4 2.720, C6 2.607, N13 2.592
C6: C5 2.607, C7 2.681, H17 2.033
C7: C6 2.681, C8 2.604, H18 2.034
C8: C7 2.604, C9 2.795, N13 2.592
C9: C8 2.795, C10 2.932, C12 2.931, H19 2.060
C10: C9 2.932, C11 2.917, H20 2.060, H21 2.055
C11: C10 2.917, C12 2.915, H22 2.054, H23 2.060
C12: C9 2.931, C11 2.915, H24 2.055, H25 2.061
N13: C5 2.592, C8 2.592, H26 1.896
C14: C1 2.705, C4 2.573, H27 2.031

atom x y z
C1 -3.929 3.892 7.059
C2 -4.250 1.405 6.553
O3 -2.936 0.741 4.438
C4 -1.753 2.872 3.586
C5 -0.243 2.582 1.342
C6 1.181 4.292 -0.017
C7 2.266 2.955 -2.072
C8 1.488 0.474 -1.924
C9 2.048 -1.724 -3.558
C10 -0.131 -3.325 -4.693
C11 1.579 -5.672 -4.418
C12 3.092 -4.207 -2.402
N13 -0.038 0.283 0.162
C14 -2.302 4.859 5.126
H15 -4.748 4.915 8.610
H16 -5.291 -0.085 7.454
H17 1.406 6.263 0.426
H18 3.491 3.713 -3.508
H19 3.295 -1.103 -5.075
H20 -1.721 -3.415 -3.386
H21 -0.825 -2.813 -6.558
H22 0.705 -7.449 -3.874
H23 2.706 -5.965 -6.117
H24 5.132 -4.443 -2.320
H25 2.306 -4.519 -0.522
H26 -0.890 -1.293 0.783
H27 -1.628 6.762 4.908

OC/C(CBr)=N/O

Bonds of each atom but hydrogen, with their lengths:
O1: C2 2.650, H8 1.820
C2: O1 2.650, C3 2.834, H9 2.072, H10 2.067
C3: C2 2.834, C4 2.811, N6 2.411
C4: C3 2.811, Br5 3.687, H11 2.044, H12 2.050
Br5: C4 3.687
N6: C3 2.411, O7 2.634
O7: N6 2.634, H13 1.812

atom x y z
O1 -4.156 -1.033 1.605
C2 -1.724 -0.154 2.186
C3 0.047 -0.151 -0.027
C4 2.638 0.880 0.329
Br5 2.590 4.529 -0.196
N6 -0.808 -1.045 -2.096
O7 0.954 -0.947 -4.051
H8 -4.113 -1.609 -0.121
H9 -0.883 -1.322 3.676
H10 -1.840 1.775 2.920
H11 3.965 0.117 -1.025
H12 3.296 0.602 2.251
H13 0.035 -1.645 -5.448

C[Si](C)(C)c1cccc(S)c1

Bonds of each atom but hydrogen, with their lengths:
C1: Si2 3.526, H12 2.061, H13 2.061, H14 2.062
Si2: C1 3.526, C3 3.530, C4 3.529, C5 3.545
C3: Si2 3.530, H15 2.063, H16 2.061, H17 2.062
C4: Si2 3.529, H18 2.061, H19 2.061, H20 2.062
C5: Si2 3.545, C6 2.643, C11 2.646
C6: C5 2.643, C7 2.630, H21 2.045
C7: C6 2.630, C8 2.622, H22 2.043
C8: C7 2.622, C9 2.638, H23 2.045
C9: C8 2.638, S10 3.334, C11 2.631
S10: C9 3.334, H24 2.524
C11: C5 2.646, C9 2.631, H25 2.049

atom x y z
C1 -2.315 3.852 2.770
Si2 -1.018 0.601 2.346
C3 -3.555 -1.797 2.868
C4 1.618 0.038 4.624
C5 0.223 0.243 -0.955
C6 -0.004 2.152 -2.769
C7 0.923 1.814 -5.207
C8 2.092 -0.434 -5.883
C9 2.338 -2.366 -4.103
S10 3.833 -5.183 -5.076
C11 1.407 -2.014 -1.667
H12 -3.040 4.086 4.685
H13 -3.865 4.225 1.464
H14 -0.865 5.287 2.468
H15 -4.255 -1.728 4.807
H16 -5.150 -1.474 1.603
H17 -2.858 -3.706 2.519
H18 0.938 0.093 6.569
H19 3.087 1.469 4.420
H20 2.491 -1.805 4.317
H21 -0.910 3.920 -2.283
H22 0.740 3.305 -6.592
H23 2.815 -0.692 -7.778
H24 3.714 -6.353 -2.843
H25 1.616 -3.528 -0.302

N#CC[C@H]1C(=O)OC[C@H]1c1ccco1

Bonds of each atom but hydrogen, with their lengths:
N1: C2 2.184
C2: N1 2.184, C3 2.762
C3: C2 2.762, C4 2.877, H15 2.058, H16 2.058
C4: C3 2.877, C5 2.869, C9 2.903, H17 2.066
C5: C4 2.869, O6 2.259, O7 2.549
O6: C5 2.259
O7: C5 2.549, C8 2.716
C8: O7 2.716, C9 2.902, H18 2.050, H19 2.060
C9: C4 2.903, C8 2.902, C10 2.809, H20 2.055
C10: C9 2.809, C11 2.560, O14 2.579
C11: C10 2.560, C12 2.709, H21 2.033
C12: C11 2.709, C13 2.557, H22 2.033
C13: C12 2.557, O14 2.576, H23 2.029
O14: C10 2.579, C13 2.576

atom x y z
N1 -5.377 2.016 3.568
C2 -4.608 1.582 1.570
C3 -3.574 0.924 -0.905
C4 -2.287 -1.647 -0.810
C5 -1.288 -2.442 -3.379
O6 -2.160 -1.948 -5.403
O7 0.793 -3.880 -3.065
C8 1.436 -4.071 -0.433
C9 0.044 -1.902 0.902
C10 1.563 0.457 1.030
C11 2.063 2.125 2.907
C12 3.561 4.091 1.798
C13 3.842 3.466 -0.665
O14 2.632 1.251 -1.179
H15 -2.235 2.379 -1.476
H16 -5.083 0.882 -2.304
H17 -3.668 -3.083 -0.262
H18 3.476 -3.930 -0.284
H19 0.808 -5.906 0.260
H20 -0.479 -2.419 2.821
H21 1.423 1.986 4.832
H22 4.320 5.738 2.716
H23 4.799 4.332 -2.231

C[Si](C)(C)/C(O)=C/C(=O)CCCO

Bonds of each atom but hydrogen, with their lengths:
C1: Si2 3.523, H14 2.062, H15 2.061, H16 2.061
Si2: C1 3.523, C3 3.518, C4 3.518, C5 3.584
C3: Si2 3.518, H17 2.059, H18 2.061, H19 2.060
C4: Si2 3.518, H20 2.060, H21 2.060, H22 2.061
C5: Si2 3.584, O6 2.527, C7 2.581
O6: C5 2.527, H23 1.868
C7: C5 2.581, C8 2.728, H24 2.040
C8: C7 2.728, O9 2.354, C10 2.840
O9: C8 2.354
C10: C8 2.840, C11 2.904, H25 2.057, H26 2.059
C11: C10 2.904, C12 2.881, H27 2.066, H28 2.060
C12: C11 2.881, O13 2.673, H29 2.057, H30 2.067
O13: C12 2.673, H31 1.822

atom x y z
C1 -0.560 5.995 -0.170
Si2 -1.569 3.742 -2.683
C3 -4.893 4.323 -3.678
C4 0.605 3.826 -5.448
C5 -1.427 0.423 -1.338
O6 -2.130 -1.365 -2.980
C7 -0.678 -0.167 1.060
C8 -0.577 -2.746 1.945
O9 -1.190 -4.545 0.556
C10 0.409 -3.290 4.552
C11 3.282 -3.712 4.508
C12 4.102 -5.638 2.528
O13 2.716 -7.919 2.676
H14 -0.665 7.932 -0.868
H15 1.384 5.648 0.420
H16 -1.773 5.862 1.491
H17 -6.174 4.282 -2.066
H18 -5.073 6.162 -4.592
H19 -5.505 2.879 -5.013
H20 2.556 3.496 -4.876
H21 0.086 2.372 -6.812
H22 0.517 5.655 -6.393
H23 -1.972 -3.001 -2.092
H24 -0.134 1.334 2.330
H25 -0.517 -4.997 5.230
H26 -0.044 -1.738 5.827
H27 4.257 -1.929 4.138
H28 3.858 -4.357 6.378
H29 6.080 -6.123 2.820
H30 3.938 -4.819 0.637
H31 1.095 -7.589 1.913